**Tautomers (calculated, gas phase, 298.15 K, machine-learned potential, ±0.4 kcal/mol)**

tautomer A	tautomer B	ΔH (A to B) (kcal/mol)	ΔG (A to B) (kcal/mol)	B at equilibrium (%)
NCCC=CC(O)=CCl	NCCC=CC(=O)CCl	-5.0	-7.0	>99
NCC=CCC(=O)CCl	NCCC=CC(=O)CCl	-2.6	-2.4	98
NCC=CC=C(O)CCl	NCCC=CC(=O)CCl	-5.7	-5.9	>99
NCC=CCC(O)=CCl	NCCC=CC(=O)CCl	-7.9	-9.6	>99
NCC=CCC(O)=CF	NCCC=CC(=O)CF	-11.3	-11.8	>99
NCC=CC=C(O)CF	NCCC=CC(=O)CF	-6.5	-6.7	>99
NCCC=CC(O)=CF	NCCC=CC(=O)CF	-7.2	-8.0	>99
NCC=CCC(=O)CF	NCCC=CC(=O)CF	-1.8	-1.6	94
NCC=CC=C(O)CO	NCCC=CC(=O)CO	-9.5	-9.4	>99
NCC=CCC(O)=CO	NCCC=CC(=O)CO	-11.4	-11.3	>99
NCC=CCC(=O)CO	NCCC=CC(=O)CO	-2.7	-2.5	99
NCCC=CC(O)=CO	NCCC=CC(=O)CO	-8.6	-8.5	>99
NCC=CCC(O)=CS	NCCC=CC(=O)CS	-7.8	-8.1	>99
NCCC=CC(O)=CS	NCCC=CC(=O)CS	-5.0	-5.3	>99
NCCC=CC(O)C=S	NCCC=CC(=O)CS	-15.8	-16.2	>99
NCC=CCC(=O)CS	NCCC=CC(=O)CS	-2.3	-2.2	98